Tautomers, computed (isolated molecules, 298.15 K, ±2 kJ/mol)

| tautomer A | tautomer B | ΔH (A to B) (kJ/mol) | ΔG (A to B) (kJ/mol) |
| --- | --- | --- | --- |
| CC(O)=NN1CCOC(Br)C1 | CC(=O)NN1CCOC(Br)C1 | -12.5 | -15.9 |
| C=C(O)NN1CCOC(Br)C1 | CC(=O)NN1CCOC(Br)C1 | -87.8 | -92.4 |
| CC(O)=NN1CCOC(C#N)C1 | CC(=O)NN1CCOC(C#N)C1 | -20.6 | -23.6 |
| C=C(O)NN1CCOC(C#N)C1 | CC(=O)NN1CCOC(C#N)C1 | -95.4 | -98.4 |
| CC(=O)NN1CCOC(=C(O)O)C1 | CC(=O)NN1CCOC(C(=O)O)C1 | -97.5 | -94.8 |
| C=C(O)NN1CCOC(=C(O)O)C1 | CC(=O)NN1CCOC(C(=O)O)C1 | -186.5 | -187.2 |
| CC(O)=NN1CCOC(C(=O)O)C1 | CC(=O)NN1CCOC(C(=O)O)C1 | -19.1 | -24.2 |
| C=C(O)NN1CCOC(C(=O)O)C1 | CC(=O)NN1CCOC(C(=O)O)C1 | -91.3 | -94.9 |
| C=C(O)NN1CCOC(C(C)(C)C)C1 | CC(=O)NN1CCOC(C(C)(C)C)C1 | -88.4 | -92.2 |
| CC(O)=NN1CCOC(C(C)(C)C)C1 | CC(=O)NN1CCOC(C(C)(C)C)C1 | -17.7 | -20.8 |
| C=C(O)NN1CCOC(C(=C)O)C1 | CC(=O)NN1CCOC(C(C)=O)C1 | -143.9 | -150.3 |
| C=C(O)NN1CCOC(=C(C)O)C1 | CC(=O)NN1CCOC(C(C)=O)C1 | -121.2 | -125.8 |
| CC(=O)NN1CCOC(=C(C)O)C1 | CC(=O)NN1CCOC(C(C)=O)C1 | -33.5 | -34.5 |
| C=C(O)NN1CCOC(C(C)=O)C1 | CC(=O)NN1CCOC(C(C)=O)C1 | -88.8 | -92.5 |
| C=C(O)NN1CCOC(C)C1 | CC(=O)NN1CCOC(C)C1 | -88.9 | -93.0 |
| CC(O)=NN1CCOC(C)C1 | CC(=O)NN1CCOC(C)C1 | -17.8 | -21.2 |
| C=C(O)NN1CCOC(CN)C1 | CC(=O)NN1CCOC(CN)C1 | -89.2 | -92.7 |
| CC(O)=NN1CCOC(CN)C1 | CC(=O)NN1CCOC(CN)C1 | -17.4 | -20.6 |
| C=C(O)NN1CCOC(Cl)C1 | CC(=O)NN1CCOC(Cl)C1 | -93.6 | -96.9 |
| CC(O)=NN1CCOC(Cl)C1 | CC(=O)NN1CCOC(Cl)C1 | -12.8 | -16.1 |
| CC(O)=NN1CCOC(F)C1 | CC(=O)NN1CCOC(F)C1 | -24.6 | -27.7 |
| C=C(O)NN1CCOC(F)C1 | CC(=O)NN1CCOC(F)C1 | -97.5 | -101.3 |
| CC(O)=NN1CCOC(N(C)C)C1 | CC(=O)NN1CCOC(N(C)C)C1 | -17.6 | -20.3 |
| C=C(O)NN1CCOC(N(C)C)C1 | CC(=O)NN1CCOC(N(C)C)C1 | -89.5 | -92.8 |
| C=C(O)NN1CCOC(OC(=C)O)C1 | CC(=O)NN1CCOC(OC(C)=O)C1 | -206.2 | -212.0 |
| C=C(O)OC1CN(N=C(C)O)CCO1 | CC(=O)NN1CCOC(OC(C)=O)C1 | -124.8 | -130.5 |
| C=C(O)OC1CN(NC(C)=O)CCO1 | CC(=O)NN1CCOC(OC(C)=O)C1 | -108.3 | -111.9 |
| C=C(O)NN1CCOC(OC(C)=O)C1 | CC(=O)NN1CCOC(OC(C)=O)C1 | -91.9 | -94.9 |
| CC(O)=NN1CCOC(S)C1 | CC(=O)NN1CCOC(S)C1 | -15.5 | -19.5 |
| C=C(O)NN1CCOC(S)C1 | CC(=O)NN1CCOC(S)C1 | -90.6 | -93.9 |